Conformers (computed, gas phase, atoms numbered as in the SMILES, hydrogens last, ±0.4 kJ/mol)

CC(C)(C)c1cccc2cc(Cl)[nH]c12

| conformer | shape | ΔE (kJ/mol) |
| --- | --- | --- |
| 1 | C1-C2-C5-C6 -119° | 0.00 |
| 2 | C1-C2-C5-C6 60° | 6.57 |

C[Si](C)(C)c1nnncc1C#CN1[C@@H]2CCC[C@@H]21

| conformer | shape | ΔE (kJ/mol) |
| --- | --- | --- |
| 1 | C1-Si2-C5-N6 -109° | 0.00 |
| 2 | C1-Si2-C5-N6 119° | 0.28 |